Computed deprotonation enthalpies (isolated molecules, 298.15 K, ±0.5 kcal/mol)

CCC(=O)C=CCOC:

| ion formed | atom | deprotonation enthalpy (kcal/mol) |
| --- | --- | --- |
| C[CH-]C(=O)C=CCOC | C | 360.7 |

CCC(=O)C=CCS:

| ion formed | atom | deprotonation enthalpy (kcal/mol) |
| --- | --- | --- |
| CCC(=O)C=CC[S-] | S | 342.7 |
| C[CH-]C(=O)C=CCS | C | 359.1 |

CCC=CC(=O)CBr:

| ion formed | atom | deprotonation enthalpy (kcal/mol) |
| --- | --- | --- |
| CCC=CC(=O)[CH-]Br | C | 356.4 |

CCC=CC(=O)CCO:

| ion formed | atom | deprotonation enthalpy (kcal/mol) |
| --- | --- | --- |
| CCC=CC(=O)[CH-]CO | C | 354.9 |
| CCC=CC(=O)CC[O-] | O | 366.9 |

CCC=CC(=O)CO:

| ion formed | atom | deprotonation enthalpy (kcal/mol) |
| --- | --- | --- |
| CCC=CC(=O)[CH-]O | C | 356.9 |
| CCC=CC(=O)C[O-] | O | 369.3 |

CCC=CC(=O)COC:

| ion formed | atom | deprotonation enthalpy (kcal/mol) |
| --- | --- | --- |
| CCC=CC(=O)[CH-]OC | C | 360.3 |